**Computed reaction energies (gas phase, 298.15 K, machine-learned potential, ±3 kJ/mol)**

| reaction | type | heat of reaction (kJ/mol) | ΔG (kJ/mol) | log10 K |
| --- | --- | --- | --- | --- |
| C#Cc1cc(C=O)on1 + OO (hydrogen peroxide) = C#Cc1cc(C(=O)O)on1 + O (water) | oxidation of the C(=O)-H group with hydrogen peroxide | -359.3 | -353.8 | 62.0 |
| C#Cc1cc(C=O)on1 + NO (hydroxylamine) = C#Cc1cc(C=NO)on1 + O (water) | oxime formation | -65.3 | -58.3 | 10.2 |
| C#Cc1cc(C=O)on1 + O (water) = C#Cc1cc(C(O)O)on1 | hydration of the carbonyl group | -25.2 | 21.4 | -3.7 |
| C#Cc1cc(C=O)on1 + [H][H] (hydrogen) = C=Cc1cc(C=O)on1 | hydrogenation of the C#C bond to C=C | -189.3 | -152.3 | 26.7 |
| C#Cc1cc(CN)no1 + C (methane) = C#Cc1cc(C)no1 + CN (methylamine) | exchange of groups with methane | 14.5 | 6.7 | -1.2 |
| C#Cc1cc(CN)no1 + O[N+](=O)[O-] (nitric acid) = C#Cc1onc(CN)c1[N+](=O)[O-] + O (water) | nitration of the aromatic ring with nitric acid | -99.3 | -91.2 | 16.0 |
| C#Cc1cc(CN)no1 + ClCl (chlorine) = C#Cc1onc(CN)c1Cl + Cl (hydrogen chloride) | chlorination of the aromatic ring | -104.9 | -103.2 | 18.1 |
| C#Cc1cc(CN)no1 + C (methane) = C#C (acetylene) + Cc1cc(CN)no1 | exchange of groups with methane | 13.7 | 12.2 | -2.1 |
| C#Cc1cc(O)on1 + C (methane) = C#C (acetylene) + Cc1cc(O)on1 | exchange of groups with methane | 11.5 | 10.5 | -1.8 |
| C#Cc1cc(O)on1 + [H][H] (hydrogen) = C=Cc1cc(O)on1 | hydrogenation of the C#C bond to C=C | -188.4 | -151.2 | 26.5 |
| C#Cc1cc(O)on1 + ClCl (chlorine) = C#Cc1noc(O)c1Cl + Cl (hydrogen chloride) | chlorination of the aromatic ring | -97.8 | -96.1 | 16.8 |
| C#Cc1cc(O)on1 + O[N+](=O)[O-] (nitric acid) = C#Cc1noc(O)c1[N+](=O)[O-] + O (water) | nitration of the aromatic ring with nitric acid | -117.1 | -109.1 | 19.1 |
| C#Cc1cc(OC)on1 + O[N+](=O)[O-] (nitric acid) = C#Cc1noc(OC)c1[N+](=O)[O-] + O (water) | nitration of the aromatic ring with nitric acid | -91.5 | -86.8 | 15.2 |
| C#Cc1cc(OC)on1 + ClCl (chlorine) = C#Cc1cc(OCCl)on1 + Cl (hydrogen chloride) | chlorination of a saturated carbon | -117.0 | -114.7 | 20.1 |
| C#Cc1cc(OC)on1 + ClCl (chlorine) = C#Cc1noc(OC)c1Cl + Cl (hydrogen chloride) | chlorination of the aromatic ring | -96.7 | -96.6 | 16.9 |
| C#Cc1cc(OC)on1 + [H][H] (hydrogen) = C=Cc1cc(OC)on1 | hydrogenation of the C#C bond to C=C | -187.7 | -150.5 | 26.4 |
| C#Cc1cc(SC)no1 + OO (hydrogen peroxide) = C#Cc1cc(S(C)=O)no1 + O (water) | oxidation of the sulfur atom with hydrogen peroxide | -191.2 | -185.4 | 32.5 |
| C#Cc1cc(SC)no1 + [H][H] (hydrogen) = C=Cc1cc(SC)no1 | hydrogenation of the C#C bond to C=C | -188.8 | -151.4 | 26.5 |
| C#Cc1cc(SC)no1 + ClCl (chlorine) = C#Cc1onc(SC)c1Cl + Cl (hydrogen chloride) | chlorination of the aromatic ring | -103.6 | -101.9 | 17.9 |
| C#Cc1cc(SC)no1 + ClCl (chlorine) = C#Cc1cc(SCCl)no1 + Cl (hydrogen chloride) | chlorination of a saturated carbon | -102.8 | -99.6 | 17.5 |
| C#Cc1ccno1 + O[N+](=O)[O-] (nitric acid) = C#Cc1oncc1[N+](=O)[O-] + O (water) | nitration of the aromatic ring with nitric acid | -92.7 | -87.9 | 15.4 |
| C#Cc1ccno1 + ClCl (chlorine) = C#Cc1oncc1Cl + Cl (hydrogen chloride) | chlorination of the aromatic ring | -101.3 | -99.9 | 17.5 |
| C#Cc1ccno1 + ClCl (chlorine) = C#Cc1cc(Cl)no1 + Cl (hydrogen chloride) | chlorination of the aromatic ring | -108.0 | -106.2 | 18.6 |
| C#Cc1ccno1 + O[N+](=O)[O-] (nitric acid) = C#Cc1cc([N+](=O)[O-])no1 + O (water) | nitration of the aromatic ring with nitric acid | -87.0 | -82.4 | 14.4 |
| C=CCc1ccon1 + ClCl (chlorine) = C=CCc1nocc1Cl + Cl (hydrogen chloride) | chlorination of the aromatic ring | -103.6 | -101.2 | 17.7 |
| C=CCc1ccon1 + Cl (hydrogen chloride) = CC(Cl)Cc1ccon1 | addition of hydrogen chloride to the C=C bond | -74.7 | -27.9 | 4.9 |
| C=CCc1ccon1 + O (water) = CC(O)Cc1ccon1 | addition of water to the C=C bond | -59.2 | -9.5 | 1.7 |
| C=CCc1ccon1 + Br (hydrogen bromide) = BrCCCc1ccon1 | addition of hydrogen bromide to the C=C bond | -71.9 | -26.3 | 4.6 |
| C=Cc1cc(CC)on1 + ClCl (chlorine) = C=Cc1cc(C(C)Cl)on1 + Cl (hydrogen chloride) | chlorination of a saturated carbon | -116.6 | -113.1 | 19.8 |
| C=Cc1cc(CC)on1 + O (water) = CCc1cc(C(C)O)no1 | addition of water to the C=C bond | -39.9 | 5.9 | -1.0 |
| C=Cc1cc(CC)on1 + O[N+](=O)[O-] (nitric acid) = C=Cc1noc(CC)c1[N+](=O)[O-] + O (water) | nitration of the aromatic ring with nitric acid | -102.5 | -96.2 | 16.8 |
| C=Cc1cc(CC)on1 + ClCl (chlorine) = C=Cc1cc(CCCl)on1 + Cl (hydrogen chloride) | chlorination of a saturated carbon | -115.8 | -112.9 | 19.8 |